# Computed reaction enthalpies from bond strengths (isolated molecules, 298.15 K, bond dissociation enthalpies in kJ/mol, ±2 kJ/mol)

O=C(O)COC(=O)CC(F)(F)F + ammonia, N → NC(=O)CC(F)(F)F + O=C(O)CO
Broken: C-O in O=C(O)COC(=O)CC(F)(F)F 422.8, N-H in ammonia, N 448.6
Formed: C-N in NC(=O)CC(F)(F)F 419.0, O-H in O=C(O)CO 456.4
ΔH = 871.4 - 875.4 = -4.0 kJ/mol